**Conformers of C#CN1C[C@H]([C@](O)(CO)c2nnon2)C[C@H]1Br (computed, gas phase, atoms numbered as in the SMILES, hydrogens last, ±0.4 kJ/mol)**

conformer: shape | energy above the lowest (kJ/mol)
1: C4-C5-C6-O7 65°; C5-C6-O7-H22 -160°; C5-C6-C8-O9 169°; C6-C8-O9-H25 80°; C5-C6-C10-N11 -50°; hydrogen bond O7-H···O9 2.13 Å | 0.00
2: C4-C5-C6-O7 -60°; C5-C6-O7-H22 -162°; C5-C6-C8-O9 170°; C6-C8-O9-H25 75°; C5-C6-C10-N11 34°; hydrogen bond O7-H···O9 2.19 Å | 2.93
3: C4-C5-C6-O7 -173°; C5-C6-O7-H22 -170°; C5-C6-C8-O9 174°; C6-C8-O9-H25 180°; C5-C6-C10-N11 82° | 4.43
4: C4-C5-C6-O7 -175°; C5-C6-O7-H22 70°; C5-C6-C8-O9 60°; C6-C8-O9-H25 59°; C5-C6-C10-N11 -89° | 5.13
5: C4-C5-C6-O7 60°; C5-C6-O7-H22 80°; C5-C6-C8-O9 175°; C6-C8-O9-H25 -55°; C5-C6-C10-N11 -89°; hydrogen bond O7-H···N11 2.28 Å | 8.36